# Computed tautomers (isolated molecules, 298.15 K, machine-learned potential, ±1.8 kJ/mol)

| tautomer A | tautomer B | ΔH (A to B) (kJ/mol) | ΔG (A to B) (kJ/mol) |
| --- | --- | --- | --- |
| C#CCC(=O)NCS | C#CCC(O)=NCS | 68.1 | 68.7 |
| C#CCC(=O)NCS | C#CC=C(O)NCS | 69.3 | 70.6 |
| C#CCC(=O)NCS(C)(=O)=O | C#CC=C(O)NCS(C)(=O)=O | 72.3 | 73.9 |
| C#CCC(=O)NCS(C)(=O)=O | C#CCC(O)=NCS(C)(=O)=O | 56.8 | 59.9 |
| C#CCCC(=O)NC | C#CCCC(O)=NC | 57.8 | 59.3 |
| C#CCCC(=O)NC | C#CCC=C(O)NC | 105.6 | 108.9 |
| C#CCCC(=O)NCB(O)O | C#CCCC(O)=NCB(O)O | 62.3 | 61.2 |
| C#CCCC(=O)NCB(O)O | C#CCC=C(O)NCB(O)O | 114.0 | 112.8 |